## Computed vibrations (gas phase, harmonic)

### O=C(/C=C\Cl)OCOc1ccccc1, C10H9ClO3

Frequencies (harmonic, cm-1): 17, 38, 51, 55, 101, 133, 200, 239, 291, 326, 355, 419, 433, 511, 520, 558, 618, 654, 701, 703, 720, 767, 790, 801, 822, 838, 908, 949, 966, 980, 999, 1016, 1019, 1046, 1100, 1109, 1166, 1171, 1186, 1197, 1236, 1272, 1321, 1355, 1360, 1393, 1451, 1492, 1510, 1535, 1640, 1652, 1662, 1804, 3089, 3176, 3185, 3193, 3202, 3207, 3214, 3220, 3222
Zero-point energy: 108.5 kcal/mol
Entropy at 298.15 K (vibrations below 60 cm^-1 counted as 60): 477.6 J/(mol K)
Rotational constants (GHz): 1.555, 0.235, 0.231

### O=C(/C=C/F)OCBr, C4H4BrFO2

Frequencies (harmonic, cm-1): 43, 62, 121, 159, 238, 305, 343, 427, 486, 652, 727, 750, 870, 928, 967, 989, 1067, 1132, 1210, 1291, 1314, 1333, 1357, 1478, 1714, 1801, 3133, 3223, 3232, 3238
Zero-point energy: 49.4 kcal/mol
Entropy at 298.15 K (vibrations below 60 cm^-1 counted as 60): 392.6 J/(mol K)
Rotational constants (GHz): 4.523, 0.464, 0.460

### O=C(/C=C\F)OCBr, C4H4BrFO2

Frequencies (harmonic, cm-1): 31, 74, 78, 154, 286, 305, 371, 426, 600, 652, 746, 806, 830, 842, 960, 977, 1036, 1095, 1272, 1286, 1293, 1345, 1434, 1479, 1703, 1798, 3132, 3211, 3222, 3236
Zero-point energy: 49.6 kcal/mol
Entropy at 298.15 K (vibrations below 60 cm^-1 counted as 60): 391.8 J/(mol K)
Rotational constants (GHz): 2.818, 0.656, 0.581

### O=C(/C=C/F)OC[C@H]1CO1, C6H7FO3

Frequencies (harmonic, cm-1): 42, 71, 73, 127, 166, 228, 278, 298, 348, 427, 463, 553, 746, 757, 803, 872, 875, 942, 958, 965, 1009, 1049, 1106, 1147, 1164, 1170, 1191, 1213, 1284, 1319, 1330, 1346, 1387, 1467, 1478, 1536, 1714, 1776, 3082, 3114, 3149, 3171, 3210, 3231, 3236
Zero-point energy: 79.9 kcal/mol
Entropy at 298.15 K (vibrations below 60 cm^-1 counted as 60): 415.3 J/(mol K)
Rotational constants (GHz): 4.415, 0.503, 0.491

### O=C(/C=C\F)OC[C@H]1CO1, C6H7FO3

Frequencies (harmonic, cm-1): 32, 62, 73, 96, 163, 246, 298, 304, 374, 437, 492, 623, 754, 780, 804, 832, 878, 927, 946, 958, 1006, 1042, 1094, 1106, 1163, 1166, 1190, 1212, 1283, 1296, 1324, 1378, 1442, 1468, 1477, 1536, 1715, 1788, 3080, 3113, 3147, 3170, 3210, 3211, 3237
Zero-point energy: 80.0 kcal/mol
Entropy at 298.15 K (vibrations below 60 cm^-1 counted as 60): 415.6 J/(mol K)
Rotational constants (GHz): 4.124, 0.558, 0.540

### O=C(/C=C/F)OCCCO, C6H9FO3

Frequencies (harmonic, cm-1): 43, 65, 81, 147, 155, 184, 255, 283, 344, 355, 433, 465, 497, 569, 742, 759, 790, 873, 899, 937, 965, 971, 1019, 1078, 1119, 1130, 1160, 1218, 1238, 1282, 1329, 1331, 1354, 1402, 1417, 1433, 1440, 1465, 1500, 1512, 1712, 1753, 3008, 3035, 3078, 3091, 3098, 3140, 3232, 3236, 3773
Zero-point energy: 94.9 kcal/mol
Entropy at 298.15 K (vibrations below 60 cm^-1 counted as 60): 425.1 J/(mol K)
Rotational constants (GHz): 2.817, 0.622, 0.560